Effects of one substituent, computed (gas phase, 298.15 K, ±0.02 eV):

Bond dissociation enthalpy

substituent  molecule                        product                                bond dissociation enthalpy (eV)
propynyl     CC#CCC(=O)C(O)[N+](=O)[O-]      [CH2]C#CC + O=[C]C(O)[N+](=O)[O-]      3.316
cyano        N#CCC(=O)C(O)[N+](=O)[O-]       [CH2]C#N + O=[C]C(O)[N+](=O)[O-]       3.339
phenyl       O=C(Cc1ccccc1)C(O)[N+](=O)[O-]  O=[C]C(O)[N+](=O)[O-] + [CH2]c1ccccc1  3.381
formyl       O=CCC(=O)C(O)[N+](=O)[O-]       [CH2]C=O + O=[C]C(O)[N+](=O)[O-]       3.486
cyclopropyl  O=C(CC1CC1)C(O)[N+](=O)[O-]     O=[C]C(O)[N+](=O)[O-] + [CH2]C1CC1     3.779
H            CC(=O)C(O)[N+](=O)[O-]          [CH3] + O=[C]C(O)[N+](=O)[O-]          3.913

substituent      molecule                     product                               bond dissociation enthalpy (eV)
bromo            COC(=O)N1CCC(Br)CC1          COC(=O)N1C[CH]C(Br)CC1 + [H]          4.225
methylthio       COC(=O)N1CCC(SC)CC1          COC(=O)N1C[CH]C(SC)CC1 + [H]          4.315
mercapto         COC(=O)N1CCC(S)CC1           COC(=O)N1C[CH]C(S)CC1 + [H]           4.323
phenyl           COC(=O)N1CCC(c2ccccc2)CC1    COC(=O)N1C[CH]C(c2ccccc2)CC1 + [H]    4.352
methylsulfonyl   COC(=O)N1CCC(S(C)(=O)=O)CC1  COC(=O)N1C[CH]C(S(C)(=O)=O)CC1 + [H]  4.353
ethyl            CCC1CCN(C(=O)OC)CC1          CCC1[CH]CN(C(=O)OC)CC1 + [H]          4.363
trifluoromethyl  COC(=O)N1CCC(C(F)(F)F)CC1    COC(=O)N1C[CH]C(C(F)(F)F)CC1 + [H]    4.402
ethynyl          C#CC1CCN(C(=O)OC)CC1         C#CC1[CH]CN(C(=O)OC)CC1 + [H]         4.413

Hydration of the carbonyl group with O

substituent      molecule                    product                       reaction enthalpy (eV)
trifluoromethyl  NCC(=O)c1cccc(C(F)(F)F)c1   NCC(O)(O)c1cccc(C(F)(F)F)c1   -0.350
chloro           NCC(=O)c1cccc(Cl)c1         NCC(O)(O)c1cccc(Cl)c1         -0.337
fluoro           NCC(=O)c1cccc(F)c1          NCC(O)(O)c1cccc(F)c1          -0.329
mercapto         NCC(=O)c1cccc(S)c1          NCC(O)(O)c1cccc(S)c1          -0.317
phenyl           NCC(=O)c1cccc(-c2ccccc2)c1  NCC(O)(O)c1cccc(-c2ccccc2)c1  -0.309
acetamido        CC(=O)Nc1cccc(C(=O)CN)c1    CC(=O)Nc1cccc(C(O)(O)CN)c1    -0.300
benzyl           NCC(=O)c1cccc(Cc2ccccc2)c1  NCC(O)(O)c1cccc(Cc2ccccc2)c1  -0.295
aminomethyl      NCC(=O)c1cccc(CN)c1         NCc1cccc(C(O)(O)CN)c1         -0.286